Computed conformers of CC#CCOC(=O)/C=C/OC(C)=O (isolated molecules, atoms numbered as in the SMILES, hydrogens last, from a machine-learned potential, ±0.4 kJ/mol)

conformer: shape | energy above the lowest (kJ/mol)
1: C3-C4-O5-C6 178°; C4-O5-C6-O7 0°; O5-C6-C8-C9 178°; C8-C9-O10-C11 179°; C9-O10-C11-C12 180° | 0.00
2: C3-C4-O5-C6 -179°; C4-O5-C6-O7 0°; O5-C6-C8-C9 0°; C8-C9-O10-C11 180°; C9-O10-C11-C12 -180° | 0.53
3: C3-C4-O5-C6 179°; C4-O5-C6-O7 0°; O5-C6-C8-C9 -1°; C8-C9-O10-C11 179°; C9-O10-C11-C12 -180° | 0.59
4: C3-C4-O5-C6 83°; C4-O5-C6-O7 3°; O5-C6-C8-C9 -177°; C8-C9-O10-C11 -177°; C9-O10-C11-C12 -179° | 0.75
5: C3-C4-O5-C6 83°; C4-O5-C6-O7 5°; O5-C6-C8-C9 6°; C8-C9-O10-C11 -178°; C9-O10-C11-C12 180° | 1.62